**Enthalpies of isomers, calculated (isolated molecules, 298.15 K)**

C6H10O3 (±0.4 kcal/mol):

isomer,ΔH relative to the lowest isomer listed (kcal/mol)
C[C@H]1C[C@@H](CO)OC1=O,0.0
CO[C@H]1C[C@H](C)C(=O)O1,4.0

C10H10F3N (±0.2 kcal/mol):

isomer,ΔH relative to the lowest isomer listed (kcal/mol)
Cc1ccc(C/N=C\C(F)(F)F)cc1,3.2
Cc1ccc(C/N=C/C(F)(F)F)cc1,0.0

C11H10ClNO3 (±0.7 kcal/mol):

isomer,ΔH relative to the lowest isomer listed (kcal/mol)
CC(=O)NC(=O)CC(=O)c1ccc(Cl)cc1,1.7
C=C[C@H](Cl)O/C=C\c1ccc([N+](=O)[O-])cc1,114.0
N#Cc1ccc(COC(=O)OCCCl)cc1,20.7
NC(=O)/C=C/C(=O)OCc1ccc(Cl)cc1,14.8
NC(=O)[C@H]1COC(=O)[C@@H]1c1ccc(Cl)cc1,0.0
CC(=O)O[C@](O)(C#N)Cc1ccc(Cl)cc1,17.7
NC(=O)C(=O)/C=C/[C@H](O)c1ccc(Cl)cc1,25.5
NC(=O)COC(=O)/C=C/c1ccc(Cl)cc1,12.1

C5H4BrNO3 (±0.2 kcal/mol):

isomer,ΔH relative to the lowest isomer listed (kcal/mol)
O=C[C@H]1C(=O)NC(=O)[C@@H]1Br,0.0
O=C[C@H]1C(=O)NC(=O)[C@H]1Br,2.9

C10H13NO (±0.2 kcal/mol):

isomer,ΔH relative to the lowest isomer listed (kcal/mol)
CCC/C(=N\O)c1ccccc1,0.0
CCC/C(=N/O)c1ccccc1,1.7

C12H11NO2 (±0.2 kcal/mol):

isomer,ΔH relative to the lowest isomer listed (kcal/mol)
N#C[C@H](O)/C=C\C(=O)Cc1ccccc1,0.0
N#C[C@H](O)/C=C/C(=O)Cc1ccccc1,1.1

C3H5ClS (±0.15 kcal/mol):

isomer,ΔH relative to the lowest isomer listed (kcal/mol)
SC/C=C\Cl,0.0
SC/C=C/Cl,0.5

C10H16O (±0.2 kcal/mol):

isomer,ΔH relative to the lowest isomer listed (kcal/mol)
C=C/C=C/[C@H](C=O)C(C)(C)C,0.0
C=C/C=C\[C@H](C=O)C(C)(C)C,1.1